Conformers, computed (isolated molecules, atoms numbered as in the SMILES, hydrogens last, ±0.1 kcal/mol):

**C=CC(C=C)O/C=C\Cc1ccccc1**

{"conformer": "1", "shape": "C1-C2-C3-C4 -117°; C2-C3-C4-C5 -115°; C2-C3-O6-C7 169°; C3-O6-C7-C8 -168°; C7-C8-C9-C10 -101°", "energy_above_the_lowest_kcal_per_mol": 0.00}
{"conformer": "2", "shape": "C1-C2-C3-C4 -110°; C2-C3-C4-C5 -114°; C2-C3-O6-C7 -163°; C3-O6-C7-C8 -172°; C7-C8-C9-C10 88°", "energy_above_the_lowest_kcal_per_mol": 0.08}
{"conformer": "3", "shape": "C1-C2-C3-C4 -115°; C2-C3-C4-C5 -118°; C2-C3-O6-C7 -70°; C3-O6-C7-C8 172°; C7-C8-C9-C10 -109°", "energy_above_the_lowest_kcal_per_mol": 0.10}
{"conformer": "4", "shape": "C1-C2-C3-C4 121°; C2-C3-C4-C5 116°; C2-C3-O6-C7 -168°; C3-O6-C7-C8 -168°; C7-C8-C9-C10 107°", "energy_above_the_lowest_kcal_per_mol": 0.12}
{"conformer": "5", "shape": "C1-C2-C3-C4 111°; C2-C3-C4-C5 110°; C2-C3-O6-C7 -76°; C3-O6-C7-C8 167°; C7-C8-C9-C10 101°", "energy_above_the_lowest_kcal_per_mol": 0.23}

**C=CC(C=C)O/C=C\Cl**

{"conformer": "1", "shape": "C1-C2-C3-C4 110°; C2-C3-C4-C5 110°; C2-C3-O6-C7 -76°; C3-O6-C7-C8 167°", "energy_above_the_lowest_kcal_per_mol": 0.00}
{"conformer": "2", "shape": "C1-C2-C3-C4 110°; C2-C3-C4-C5 110°; C2-C3-O6-C7 162°; C3-O6-C7-C8 161°", "energy_above_the_lowest_kcal_per_mol": 0.01}
{"conformer": "3", "shape": "C1-C2-C3-C4 -124°; C2-C3-C4-C5 115°; C2-C3-O6-C7 160°; C3-O6-C7-C8 170°", "energy_above_the_lowest_kcal_per_mol": 0.15}
{"conformer": "4", "shape": "C1-C2-C3-C4 119°; C2-C3-C4-C5 -21°; C2-C3-O6-C7 67°; C3-O6-C7-C8 171°", "energy_above_the_lowest_kcal_per_mol": 0.16}
{"conformer": "5", "shape": "C1-C2-C3-C4 119°; C2-C3-C4-C5 -114°; C2-C3-O6-C7 66°; C3-O6-C7-C8 177°", "energy_above_the_lowest_kcal_per_mol": 0.32}

**C=CC(C=C)O/C=C/N(C)C**

{"conformer": "1", "shape": "C1-C2-C3-C4 119°; C2-C3-C4-C5 -19°; C2-C3-O6-C7 71°; C3-O6-C7-C8 142°; C7-C8-N9-C10 9°", "energy_above_the_lowest_kcal_per_mol": 0.00}
{"conformer": "2", "shape": "C1-C2-C3-C4 -109°; C2-C3-C4-C5 -110°; C2-C3-O6-C7 -159°; C3-O6-C7-C8 -7°; C7-C8-N9-C10 5°", "energy_above_the_lowest_kcal_per_mol": 0.22}
{"conformer": "3", "shape": "C1-C2-C3-C4 111°; C2-C3-C4-C5 108°; C2-C3-O6-C7 -79°; C3-O6-C7-C8 -155°; C7-C8-N9-C10 -9°", "energy_above_the_lowest_kcal_per_mol": 0.25}
{"conformer": "4", "shape": "C1-C2-C3-C4 112°; C2-C3-C4-C5 -121°; C2-C3-O6-C7 170°; C3-O6-C7-C8 -139°; C7-C8-N9-C10 137°", "energy_above_the_lowest_kcal_per_mol": 0.29}
{"conformer": "5", "shape": "C1-C2-C3-C4 104°; C2-C3-C4-C5 -115°; C2-C3-O6-C7 77°; C3-O6-C7-C8 -7°; C7-C8-N9-C10 -6°", "energy_above_the_lowest_kcal_per_mol": 0.92}